Enthalpies of isomers of C8H13F2NO4S (computed, isolated molecules, 298.15 K, ±0.011 eV)

isomer: enthalpy above the lowest of these (eV)
CO[C@]1(OCC(C)=O)N[C@H](F)[C@@H](O)[C@@H](F)S1: 0.019
CO[C@]1(OCC(C)=O)N[C@@H](F)[C@H](O)[C@H](F)S1: 0.067
CO[C@]1(OCC(C)=O)N[C@H](F)[C@H](O)[C@@H](F)S1: 0.000
CO[C@]1(OCC(C)=O)N[C@H](F)[C@@H](O)[C@H](F)S1: 0.044